Calculated vibrations (isolated molecules, harmonic):

CS(=O)(=O)/C=C/C=C\c1cccs1, C9H10O2S2

Harmonic vibrations (cm^-1): 28, 34, 52, 89, 138, 195, 203, 212, 238, 307, 311, 325, 398, 451, 496, 519, 531, 547, 586, 628, 716, 749, 759, 779, 794, 832, 854, 863, 874, 926, 974, 980, 984, 1027, 1071, 1094, 1107, 1147, 1169, 1207, 1261, 1288, 1316, 1352, 1374, 1395, 1437, 1461, 1462, 1472, 1561, 1624, 1670, 3060, 3158, 3164, 3177, 3177, 3188, 3192, 3219, 3232, 3256
Zero-point energy: 108.2 kcal/mol
Entropy at 298.15 K (vibrations below 60 cm^-1 counted as 60): 479.5 J/(mol K)
Rotational constants (GHz): 1.573, 0.250, 0.230

CS(=O)(=O)/C=C\C=C/c1cccs1, C9H10O2S2

Harmonic vibrations (cm^-1): 23, 30, 54, 89, 132, 184, 218, 223, 238, 263, 342, 363, 429, 458, 491, 510, 552, 589, 599, 660, 710, 715, 732, 752, 767, 812, 822, 859, 874, 922, 974, 976, 986, 1014, 1041, 1074, 1100, 1171, 1181, 1234, 1258, 1311, 1350, 1366, 1372, 1378, 1445, 1458, 1462, 1474, 1546, 1616, 1661, 3057, 3158, 3163, 3163, 3174, 3204, 3207, 3210, 3228, 3255
Zero-point energy: 108.2 kcal/mol
Entropy at 298.15 K (vibrations below 60 cm^-1 counted as 60): 477.5 J/(mol K)
Rotational constants (GHz): 2.041, 0.246, 0.233

CS(=O)(=O)/C=C/C=C\c1ccncc1, C10H11NO2S

Harmonic vibrations (cm^-1): 27, 35, 53, 87, 132, 192, 201, 214, 241, 306, 315, 330, 381, 394, 458, 490, 507, 534, 559, 671, 690, 738, 764, 780, 816, 819, 854, 871, 890, 974, 983, 984, 989, 1006, 1008, 1031, 1091, 1098, 1112, 1171, 1205, 1220, 1244, 1253, 1289, 1318, 1352, 1362, 1377, 1436, 1447, 1461, 1462, 1529, 1592, 1629, 1647, 1682, 3060, 3155, 3164, 3173, 3174, 3177, 3179, 3188, 3192, 3193, 3207
Zero-point energy: 121.7 kcal/mol
Entropy at 298.15 K (vibrations below 60 cm^-1 counted as 60): 482.7 J/(mol K)
Rotational constants (GHz): 1.410, 0.262, 0.238

CS(=O)(=O)/C=C\C=C/c1ccncc1, C10H11NO2S

Harmonic vibrations (cm^-1): 18, 30, 46, 90, 130, 192, 206, 215, 254, 260, 341, 348, 387, 437, 442, 492, 507, 570, 599, 674, 709, 728, 743, 765, 798, 810, 819, 872, 893, 974, 977, 985, 997, 1006, 1008, 1026, 1060, 1091, 1108, 1176, 1204, 1224, 1243, 1260, 1292, 1351, 1359, 1375, 1377, 1439, 1452, 1461, 1463, 1528, 1590, 1619, 1646, 1678, 3059, 3159, 3163, 3165, 3174, 3175, 3176, 3192, 3195, 3201, 3223
Zero-point energy: 121.8 kcal/mol
Entropy at 298.15 K (vibrations below 60 cm^-1 counted as 60): 480.8 J/(mol K)
Rotational constants (GHz): 1.967, 0.230, 0.220

C[S@](=O)/C=C/C=C/C1CC1, C8H12OS

Harmonic vibrations (cm^-1): 39, 59, 80, 93, 163, 182, 226, 229, 308, 320, 364, 392, 450, 496, 596, 692, 754, 773, 788, 829, 836, 872, 922, 950, 966, 974, 1018, 1026, 1051, 1081, 1108, 1119, 1134, 1169, 1194, 1204, 1231, 1301, 1322, 1328, 1339, 1413, 1454, 1471, 1472, 1515, 1640, 1699, 3042, 3137, 3147, 3150, 3152, 3154, 3158, 3159, 3162, 3170, 3236, 3248
Zero-point energy: 113.7 kcal/mol
Entropy at 298.15 K (vibrations below 60 cm^-1 counted as 60): 445.5 J/(mol K)
Rotational constants (GHz): 3.972, 0.355, 0.344

C[S@](=O)/C=C\C=C\C1CC1, C8H12OS

Harmonic vibrations (cm^-1): 22, 30, 81, 114, 139, 203, 228, 246, 302, 321, 335, 412, 503, 553, 631, 686, 712, 723, 786, 831, 834, 861, 922, 951, 967, 976, 1014, 1028, 1049, 1074, 1087, 1110, 1132, 1142, 1206, 1227, 1240, 1302, 1329, 1335, 1396, 1417, 1454, 1472, 1474, 1516, 1627, 1691, 3046, 3126, 3129, 3146, 3154, 3155, 3160, 3164, 3166, 3222, 3236, 3250
Zero-point energy: 113.9 kcal/mol
Entropy at 298.15 K (vibrations below 60 cm^-1 counted as 60): 442.2 J/(mol K)
Rotational constants (GHz): 2.620, 0.492, 0.446